Computed bonds broken and formed (isolated molecules, 298.15 K, bond dissociation enthalpies in kJ/mol, ±3 kJ/mol)

CC(=O)c1cccc(NCC(N)=O)c1 + chloromethane (CCl) → methane (C) + CC(=O)c1cc(NCC(N)=O)ccc1Cl; broken H-C in CC(=O)c1cccc(NCC(N)=O)c1 472.8, C-Cl in chloromethane (CCl) 349.7; formed H-C in methane (C) 438.0, C-Cl in CC(=O)c1cc(NCC(N)=O)ccc1Cl 387.2; ΔH 822.5 - 825.2 = -2.7 kJ/mol

CC(=O)c1cccc(NCC=O)c1 + ammonia (N) → CC(=O)c1cccc(N)c1 + NCC=O; broken C-N in CC(=O)c1cccc(NCC=O)c1 427.9, N-H in ammonia (N) 448.6; formed C-N in CC(=O)c1cccc(N)c1 437.7, N-H in NCC=O 421.6; ΔH 876.5 - 859.3 = 17.2 kJ/mol